# Calculated vibrations (gas phase, harmonic)

## N[C@H]1[C@@H]2[C@@H](CCO)[C@H]12, C6H11NO

Frequencies (harmonic, cm-1): 89, 112, 145, 196, 245, 283, 355, 397, 440, 481, 535, 616, 805, 834, 880, 884, 908, 916, 1004, 1050, 1067, 1087, 1104, 1113, 1144, 1163, 1168, 1223, 1250, 1276, 1284, 1314, 1356, 1387, 1433, 1442, 1452, 1482, 1519, 1664, 3002, 3034, 3036, 3050, 3088, 3107, 3250, 3263, 3515, 3596, 3818
Zero-point energy: 4.517 eV
Entropy at 298.15 K (vibrations below 60 cm^-1 counted as 60): 377.2 J/(mol K)
Rotational constants (GHz): 5.570, 1.033, 0.931

## C=CCCSCC#N, C6H9NS

Frequencies (harmonic, cm-1): 30, 72, 96, 154, 167, 249, 289, 356, 371, 444, 498, 635, 669, 744, 819, 890, 928, 941, 944, 964, 1029, 1055, 1109, 1208, 1239, 1240, 1270, 1323, 1336, 1360, 1458, 1462, 1467, 1482, 1694, 2291, 3019, 3052, 3084, 3085, 3108, 3136, 3142, 3146, 3235
Zero-point energy: 3.738 eV
Entropy at 298.15 K (vibrations below 60 cm^-1 counted as 60): 401.6 J/(mol K)
Rotational constants (GHz): 2.014, 1.297, 1.051